Calculated enthalpies of isomers (gas phase, 298.15 K):

**C9H18O3S (±1 kJ/mol)**

isomer: enthalpy above the lowest of these (kJ/mol)
- CCO[C@]1(OC)CSCO[C@H]1CC: 0
- CCO[C@]1(OC)CSCO[C@@H]1CC: 2

**C12H16N4O2S2 (±1.3 kJ/mol)**

- CC(C)(CC(=O)Oc1nnns1)[C@H]1CCSC[C@H]1C#N: 0
- CC(C)(CC(=O)Oc1nnns1)[C@H]1CCSC[C@@H]1C#N: 11

**C7H7NO3 (±0.9 kJ/mol)**

- O=C(O)[C@H]1N[C@@H]1c1ccco1: 0
- O=C(O)[C@H]1N[C@H]1c1ccco1: 9

**C6H6ClF3O2 (±0.9 kJ/mol)**

- C=CO[C@H](/C=C/Cl)OC(F)(F)F: 0
- C=CO[C@H](/C=C\Cl)OC(F)(F)F: 0

**C14H12N2O2 (±3 kJ/mol)**

- NC(=O)c1ccc(-c2ccccc2)cc1C(N)=O: 0
- Nc1ccc(C(=O)C(=O)c2ccc(N)cc2)cc1: 117
- CNc1cc2cccc(C(C)=O)c2c2ncoc12: 134
- CC(=O)c1cncnc1CC(=O)c1ccccc1: 146
- O=C(CCC(=O)c1ccncc1)c1ccncc1: 175
- Cc1ccc(CC(=O)c2ncncc2C=O)cc1: 184
- O=C1N[C@H](Oc2ccccc2)[C@H]1c1ccncc1: 201
- O=C(Oc1ccccc1)[C@H]1CCc2ccnnc21: 218
- Nc1ccccc1NC(=O)c1cccc2c1CO2: 222
- COc1ccc(-c2cc(-c3ccco3)[nH]n2)cc1: 264
- Nc1ccc(/C=C/c2cccc([N+](=O)[O-])c2)cc1: 401
- O=[N+]([O-])c1ccc(-c2cccnc2C2CC2)cc1: 461

**C5H7NO2 (±0.8 kJ/mol)**

- CC(=O)/C=N/CC=O: 0
- CC(=O)/C=N\CC=O: 15

**C6H10N2O3 (±2 kJ/mol)**

- NC(=O)[C@H]1CCN(C(=O)O)C1: 0
- C/N=C(\CC(=O)O)NC(C)=O: 61
- CC(=O)OC[C@](N)(C#N)CO: 145
- CC(=O)N[C@H]1N[C@H]1OC(C)=O: 162

**C6H12N2O2S (±0.9 kJ/mol)**

- CS[C@H]1CCC[C@H]1N[N+](=O)[O-]: 0
- CS[C@H]1CCC[C@@H]1N[N+](=O)[O-]: 4